Tautomeric equilibria (calculated, isolated molecules, 298.15 K, machine-learned potential, ±1.9 kJ/mol):

tautomer A: tautomer B; ΔH (A to B) (kJ/mol); ΔG (A to B) (kJ/mol)
CC(C)OC(=O)CB(O)O: CC(C)OC(O)=CB(O)O; 82; 83
CC(C)OC(=O)CC(F)F: CC(C)OC(O)=CC(F)F; 100; 100
CC(C)OC(=O)CC(N)=O: CC(C)OC(=O)C=C(N)O; 31; 34
CC(C)OC(=O)CC(N)=O: CC(C)OC(=O)CC(=N)O; 54; 54
CC(C)OC(=O)CC(N)=O: CC(C)OC(O)=CC(=N)O; 105; 109
CC(C)OC(=O)CC(N)=O: CC(C)OC(O)=CC(N)=O; 42; 44
CC(C)OC(=O)CC1CC1: CC(C)OC(O)=CC1CC1; 105; 106
CC(C)OC(=O)CC1CCC1: CC(C)OC(O)=CC1CCC1; 108; 107
CC(C)OC(=O)CC=O: CC(C)OC(=O)C=CO; -15; -9